Computed bonds broken and formed (isolated molecules, 298.15 K, bond dissociation enthalpies in kcal/mol, ±0.6 kcal/mol)

O=CC=CC=Cc1cccs1 + chlorine, ClCl -> hydrogen chloride, Cl + O=CC=CC=Cc1cc(Cl)cs1: ΔH -25.5 kcal/mol
  broken: H-C in O=CC=CC=Cc1cccs1 115.8, Cl-Cl in chlorine, ClCl 57.8
  formed: H-Cl in hydrogen chloride, Cl 103.0, C-Cl in O=CC=CC=Cc1cc(Cl)cs1 96.1